# Calculated enthalpies of isomers (isolated molecules, 298.15 K)

## C5H9NO2 (±0.8 kJ/mol)

isomer            enthalpy above the lowest of these (kJ/mol)
CC(=O)O/C=C(/C)N  0.0
CC(=O)O/C=C(\C)N  12.1

## C4H5BN2O4 (±2 kJ/mol)

isomer                         enthalpy above the lowest of these (kJ/mol)
O=C(O)c1ccn(B(O)O)n1           0.0
O=C(B(O)O)c1c[nH]nc1O          159.4
O=[N+]([O-])c1cccn1B(O)O       292.0
O=[N+]([O-])c1ccc(B(O)O)[nH]1  339.9

## C8H10O (±0.8 kJ/mol)

isomer                   enthalpy above the lowest of these (kJ/mol)
C#CC[C@@H]1CC[C@H]1C=O   0.0
C#CC[C@@H]1CC[C@@H]1C=O  5.1

## C5H6BrN3O (±1.9 kJ/mol)

isomer                 enthalpy above the lowest of these (kJ/mol)
CC(=O)Nc1nc(Br)c[nH]1  0.0
CC(=O)Nc1c[nH]c(Br)n1  16.3
CC(=O)Nc1cc(Br)n[nH]1  67.6
CC(=O)Nc1cc(Br)[nH]n1  70.2
O=CNNc1c[nH]cc1Br      177.4
CCOc1nnncc1Br          267.2

## C14H21P (±1 kJ/mol)

isomer                             enthalpy above the lowest of these (kJ/mol)
CP(C)[C@@H]1CC[C@H](Cc2ccccc2)C1   0.0
CP(C)[C@@H]1CC[C@@H](Cc2ccccc2)C1  0.7

## C9H17ClFN5O (±1.1 kJ/mol)

isomer                                                  enthalpy above the lowest of these (kJ/mol)
NN[C@@]12[C@H](F)CN(CCC(N)=O)[C@@H]1[C@@H](N)[C@H]2Cl   0.0
NN[C@@]12[C@H](Cl)[C@@H](N)[C@@H]1N(CCC(N)=O)C[C@@H]2F  6.2
NN[C@@]12[C@H]([C@@H](N)[C@@H]1Cl)N(CCC(N)=O)C[C@@H]2F  93.4
NN[C@]12[C@H](Cl)[C@@H](N)[C@@H]1N(CCC(N)=O)C[C@@H]2F   111.9

## C11H14ClN3O2S (±3 kJ/mol)

isomer                                       enthalpy above the lowest of these (kJ/mol)
O=C(Nc1nc(Cl)cs1)[C@@H]1CCN[C@H]2OCC[C@H]21  0.0
C[C@@]1(CCc2c(Cl)cnnc2C(N)=O)OCCS1           68.7

## C11H14O2Si (±1 kJ/mol)

isomer                                enthalpy above the lowest of these (kJ/mol)
O=C1OC[C@@H](Cc2ccccc2)[C@@H]1[SiH3]  0.0
O=C1OC[C@@H](Cc2ccccc2)[C@H]1[SiH3]   3.9